Reaction thermochemistry, calculated (isolated molecules, 298.15 K, machine-learned potential, ±0.02 eV)

reaction: type, heat of reaction (eV)
NC(=S)CC(F)(F)F + ClCl (chlorine) → NC(=S)C(Cl)C(F)(F)F + Cl (hydrogen chloride): chlorination of a saturated carbon, -1.014
NC(=S)CC(F)(F)F + C (methane) → CCC(N)=S + FC(F)F (fluoroform): exchange of groups with methane, 0.296
NC(=S)CC(F)(F)F + C (methane) → CCC(F)(F)F + NC=S: exchange of groups with methane, 0.153